A distorted molecule, calculated positions (Å) and forces (eV/Å, ±0.009). Atoms in the order of the SMILES, hydrogens last

C=C/C=C(/C(=O)O)C(=O)C1CCC1:

Energy above the relaxed shape: 5.03 eV

25
positions, forces
C 3.83 0.97 -0.77 16.69 -1.45 -3.31
C 2.66 0.96 -0.69 -14.10 -0.69 4.36
C 2.08 0.42 0.59 -8.60 3.73 -3.54
C 0.60 0.52 1.05 8.31 2.55 -7.04
C 0.34 -0.06 2.17 -7.23 -5.04 10.97
O -0.89 -0.19 2.79 5.13 1.17 -3.35
O 1.33 -0.65 2.85 0.94 -0.40 0.83
C -0.38 1.00 0.14 -2.23 0.16 -2.89
O -0.24 1.93 -0.66 0.74 -0.23 1.14
C -1.59 0.12 -0.07 -2.48 1.37 1.79
C -1.55 -1.43 -0.33 0.89 3.00 -1.15
C -2.75 -1.16 -1.26 1.55 -1.38 -3.26
C -2.42 0.37 -1.38 4.65 -5.21 -0.05
H 4.38 1.23 -1.77 -1.03 0.02 2.15
H 4.54 0.40 -0.06 -1.22 1.17 -0.90
H 1.95 1.44 -1.28 -0.82 0.57 -1.39
H 2.69 0.07 1.23 4.02 -2.68 4.27
H 1.05 -1.01 3.73 -0.31 0.82 -1.61
H -2.34 0.35 0.83 1.66 -0.59 -1.64
H -1.53 -2.02 0.53 -0.64 -1.11 1.24
H -0.60 -1.57 -0.84 -0.21 -0.41 -0.52
H -2.75 -1.81 -2.26 -0.05 1.47 1.96
H -3.65 -1.35 -0.79 -1.89 -0.33 1.11
H -1.82 0.51 -2.28 0.16 0.13 0.55
H -3.14 1.03 -1.39 -3.94 3.38 0.29